Electron affinities of radicals, calculated (isolated molecules, 298.15 K, from a machine-learned potential, ±0.02 eV)

| radical | anion | electron affinity (eV) |
| --- | --- | --- |
| CCCOC(=O)[C](O)O | CCCOC(=O)[C-](O)O | 0.940 |
| CCCOC(=O)C([O])O | CCCOC(=O)C([O-])O | 2.752 |